Reaction energies, computed (isolated molecules, 298.15 K, from a machine-learned potential, ±0.6 kcal/mol)

| reaction | ΔH (kcal/mol) |
| --- | --- |
| O=CC1CC1[SiH3] + ClCl -> O=CC1CC1([SiH3])Cl + Cl | -26.2 |
| CSC1CC=CCC1 + O -> CSC1CCCC(O)C1 | -10.4 |
| NC(N)C(=O)OCO + C -> CC(=O)OCO + NCN | 3.7 |
| CC(=O)C(Cl)CO + ClCl -> CC(=O)C(Cl)(Cl)CO + Cl | -26.3 |
| COCCC(C)N=O + C -> CCCOC + CCN=O | 5.2 |
| NCc1cc(S)[nH]n1 + ClCl -> NCc1n[nH]c(S)c1Cl + Cl | -26.5 |
| CS(=O)NCC(=O)O + ClCl -> CS(=O)NC(Cl)C(=O)O + Cl | -26.4 |
| N#Cc1c[nH]c(O)n1 + ClCl -> N#Cc1nc(O)[nH]c1Cl + Cl | -24.5 |
| CC(C)C=CCC1CC1 + [H][H] -> CC(C)CCCC1CC1 | -27.7 |
| CC#CCC=[N+]=[N-] + O -> CC#CCCO + N#N | -60.1 |
| CCC1(C#N)CCNC1 + ClCl -> CCC1(C#N)CNC(Cl)C1 + Cl | -35.3 |
| COCC(C)(C)SC + C -> COC + CSC(C)(C)C | 5.5 |